Calculated positions (Å) and forces (eV/Å, ±0.009), distorted molecules. Atoms in the order of the SMILES, hydrogens last

NCCO[N+](=O)[O-]

Energy above the relaxed shape: 0.858 eV

Positions:
N1 1.854 0.602 0.034
C2 1.120 -0.671 0.034
C3 -0.350 -0.505 -0.389
O4 -0.900 0.376 0.568
N5 -2.172 0.683 0.246
O6 -2.609 0.305 -0.736
O7 -2.637 1.446 1.172
H8 2.784 0.384 0.271
H9 1.497 1.233 0.662
H10 1.124 -1.170 0.951
H11 1.501 -1.303 -0.758
H12 -0.794 -1.458 -0.542
H13 -0.391 0.041 -1.432

Forces:
N1 -0.344 -2.204 -2.228
C2 -1.194 1.314 -1.862
C3 2.663 2.207 -2.657
O4 0.674 -1.254 0.164
N5 0.172 4.602 6.997
O6 -2.535 -1.447 -3.857
O7 0.270 -1.971 -2.831
H8 1.236 0.107 0.321
H9 -0.992 1.579 1.812
H10 0.203 -0.957 1.555
H11 0.540 -0.237 0.080
H12 -0.921 -0.688 0.568
H13 0.228 -1.050 1.938

C=CC[C@H]1CC[C@H]([N+](=O)[O-])C1=O

Energy above the relaxed shape: 0.474 eV

Positions:
C1 1.677 0.038 2.915
C2 1.734 -0.149 1.597
C3 1.129 -1.350 0.875
C4 0.035 -0.936 -0.047
C5 -1.237 -0.234 0.556
C6 -1.842 0.468 -0.702
C7 -0.656 1.046 -1.417
N8 -0.872 1.127 -2.907
O9 -0.640 2.257 -3.413
O10 -1.284 0.186 -3.444
C11 0.473 0.042 -1.147
O12 1.546 0.039 -1.734
H13 1.165 -0.721 3.576
H14 2.107 0.880 3.412
H15 2.259 0.571 0.991
H16 0.792 -2.059 1.607
H17 1.926 -1.826 0.324
H18 -0.332 -1.850 -0.616
H19 -0.865 0.493 1.301
H20 -1.894 -0.916 1.001
H21 -2.518 1.228 -0.360
H22 -2.360 -0.232 -1.290
H23 -0.405 2.022 -1.080

Forces:
C1 -0.917 -1.436 0.652
C2 -0.196 -0.548 0.094
C3 1.132 1.086 0.810
C4 -1.763 -0.306 -1.182
C5 2.290 0.849 -1.460
C6 0.418 0.496 2.156
C7 0.022 -1.100 -0.704
N8 1.503 5.330 2.023
O9 -0.239 -1.694 0.412
O10 -1.316 -3.420 -2.292
C11 1.521 -0.341 -0.380
O12 -1.423 0.016 0.791
H13 0.590 0.933 -0.799
H14 0.238 0.381 0.093
H15 0.047 0.150 -0.217
H16 -0.362 -0.349 0.361
H17 0.175 -0.176 -0.366
H18 0.353 0.931 0.463
H19 -0.457 -0.200 -0.287
H20 -0.949 -0.874 0.659
H21 -0.463 0.420 -0.158
H22 -0.555 -0.905 -0.856
H23 0.347 0.754 0.187

OB(O)/C=C(\C(F)F)C1CC1

Energy above the relaxed shape: 5.557 eV

Positions:
O1 -1.321 2.735 -0.139
B2 -1.848 1.586 0.315
O3 -3.182 1.465 0.635
C4 -1.216 0.083 0.463
C5 -0.005 -0.244 -0.346
C6 0.327 0.660 -1.519
F7 1.080 -0.079 -2.504
F8 1.192 1.560 -1.227
C9 0.722 -1.393 -0.173
C10 2.019 -1.394 0.505
C11 0.985 -1.962 1.184
H12 -0.342 2.723 -0.353
H13 -3.678 2.358 0.585
H14 -1.451 -0.330 1.138
H15 -0.546 1.074 -2.075
H16 0.769 -2.089 -1.023
H17 2.405 -0.254 1.086
H18 2.787 -1.884 0.371
H19 0.927 -3.124 1.235
H20 0.354 -1.649 1.997

Forces:
O1 2.007 0.470 -0.458
B2 -0.963 -2.791 0.022
O3 -1.008 3.115 -0.063
C4 10.226 12.018 -19.056
C5 -6.495 3.930 1.972
C6 -0.786 -3.285 -2.475
F7 -1.481 0.096 0.863
F8 1.659 3.136 1.486
C9 2.085 -4.008 -1.109
C10 -1.269 11.115 3.712
C11 -5.061 -5.726 2.133
H12 -1.898 -0.056 0.566
H13 1.236 -2.190 0.105
H14 -5.365 -10.712 15.942
H15 0.608 -0.227 0.576
H16 -0.409 0.239 0.370
H17 -1.190 -3.193 -2.098
H18 7.244 -4.830 -2.408
H19 0.373 1.972 -0.327
H20 0.488 0.929 0.247

CC#C/C=C\C(=O)OC

Energy above the relaxed shape: 1.552 eV

Positions:
C1 2.882 2.279 0.315
C2 2.310 0.911 0.166
C3 1.766 -0.084 0.122
C4 1.218 -1.445 0.090
C5 -0.008 -1.678 0.035
C6 -1.103 -0.705 -0.125
O7 -1.035 0.487 -0.098
O8 -2.268 -1.365 -0.183
C9 -3.516 -0.346 -0.294
H10 3.507 2.459 1.214
H11 2.136 3.010 0.126
H12 3.623 2.399 -0.596
H13 1.933 -2.293 0.178
H14 -0.376 -2.781 -0.032
H15 -3.548 0.211 0.590
H16 -3.320 0.208 -1.185
H17 -4.267 -1.090 -0.194

Forces:
C1 2.365 -1.250 -2.357
C2 4.502 9.061 1.196
C3 -4.117 -9.358 -0.474
C4 6.728 2.067 0.634
C5 -6.623 -4.079 -1.132
C6 -0.646 -0.646 0.822
O7 0.410 1.115 -0.263
O8 -2.012 1.675 -0.272
C9 2.908 -2.991 0.363
H10 -0.820 -0.268 -0.431
H11 -0.647 0.666 0.349
H12 -1.214 -0.115 1.722
H13 -0.479 0.901 -0.128
H14 0.681 2.112 0.304
H15 0.402 1.151 1.019
H16 -0.516 0.198 -0.438
H17 -0.921 -0.239 -0.916